Conformers of FC(F)(F)[C@H]1CN[C@H]2CNO[C@@H]2C1, computed (isolated molecules, atoms numbered as in the SMILES, hydrogens last, from a machine-learned potential, ±0.4 kJ/mol):

conformer: shape | energy above the lowest (kJ/mol)
1: F1-C2-C5-C6 62°; C2 on C5 axial; C9 on C8 equatorial; O11 on C12 equatorial | 0.0
2: F1-C2-C5-C6 172°; C2 on C5 axial; C9 on C8 equatorial; O11 on C12 equatorial | 1.0
3: F1-C2-C5-C6 62° | 11.6
4: F1-C2-C5-C6 -180° | 14.0
5: F1-C2-C5-C6 61° | 19.0